Conformers, calculated (isolated molecules, atoms numbered as in the SMILES, hydrogens last, machine-learned potential, ±0.4 kJ/mol)

O=C(CO)CC(=O)CO

| conformer | shape | ΔE (kJ/mol) |
| --- | --- | --- |
| 1 | O1-C2-C3-O4 -172°; C2-C3-O4-H12 -68°; O1-C2-C5-C6 -105°; C2-C5-C6-O7 -60°; C5-C6-C8-O9 179°; hydrogen bond O4-H···O7 1.99 Å; hydrogen bond O9-H···O7 2.06 Å | 0.00 |
| 2 | O1-C2-C3-O4 -2°; C2-C3-O4-H12 2°; O1-C2-C5-C6 83°; C2-C5-C6-O7 85°; C5-C6-C8-O9 176°; hydrogen bond O4-H···O1 2.07 Å; hydrogen bond O9-H···O7 2.07 Å | 0.36 |

COCCC(=S)OC

| conformer | shape | ΔE (kJ/mol) |
| --- | --- | --- |
| 1 | C1-O2-C3-C4 175°; O2-C3-C4-C5 -61°; C3-C4-C5-S6 -66°; C4-C5-O7-C8 -177° | 0.00 |
| 2 | C1-O2-C3-C4 -179°; O2-C3-C4-C5 61°; C3-C4-C5-S6 -129°; C4-C5-O7-C8 -180° | 2.56 |
| 3 | C1-O2-C3-C4 180°; O2-C3-C4-C5 -179°; C3-C4-C5-S6 -98°; C4-C5-O7-C8 -179° | 2.60 |
| 4 | C1-O2-C3-C4 70°; O2-C3-C4-C5 55°; C3-C4-C5-S6 78°; C4-C5-O7-C8 176° | 3.66 |
| 5 | C1-O2-C3-C4 -78°; O2-C3-C4-C5 -177°; C3-C4-C5-S6 -93°; C4-C5-O7-C8 -177° | 5.60 |

COC(=O)[C@]12CN[C@H]1[C@H](NN)CN(C(=O)OC1CCCC1)C2

| conformer | shape | ΔE (kJ/mol) |
| --- | --- | --- |
| 1 | C1-O2-C3-O4 0°; O2-C3-C5-C6 -70°; C8-C9-N10-N11 67°; C9-N10-N11-H32 32°; C12-N13-C14-O15 -7° | 0.00 |
| 2 | C1-O2-C3-O4 1°; O2-C3-C5-C6 -66°; C8-C9-N10-N11 66°; C9-N10-N11-H32 32°; C12-N13-C14-O15 174° | 1.36 |
| 3 | C1-O2-C3-O4 -1°; O2-C3-C5-C6 -45°; C8-C9-N10-N11 161°; C9-N10-N11-H32 -27°; C12-N13-C14-O15 -12° | 9.84 |
| 4 | C1-O2-C3-O4 0°; O2-C3-C5-C6 -93°; C8-C9-N10-N11 73°; C9-N10-N11-H32 -150°; C12-N13-C14-O15 -2° | 11.95 |
| 5 | C1-O2-C3-O4 1°; O2-C3-C5-C6 -133°; C8-C9-N10-N11 73°; C9-N10-N11-H32 -156°; C12-N13-C14-O15 2° | 12.54 |

COC(=O)[C@]12CN[C@@H]1[C@H](NN)CN(C(=O)OC1CCCC1)C2

| conformer | shape | ΔE (kJ/mol) |
| --- | --- | --- |
| 1 | C1-O2-C3-O4 -9°; O2-C3-C5-C6 37°; C8-C9-N10-N11 -174°; C9-N10-N11-H32 -35°; C12-N13-C14-O15 -5°; hydrogen bond N11-H···O15 2.30 Å | 0.00 |
| 2 | C1-O2-C3-O4 8°; O2-C3-C5-C6 -149°; C8-C9-N10-N11 72°; C9-N10-N11-H32 -83°; C12-N13-C14-O15 176°; hydrogen bond N11-H···O4 2.23 Å | 5.08 |
| 3 | C1-O2-C3-O4 0°; O2-C3-C5-C6 -79°; C8-C9-N10-N11 64°; C9-N10-N11-H32 -88°; C12-N13-C14-O15 4°; hydrogen bond N10-H···O4 2.03 Å | 7.35 |
| 4 | C1-O2-C3-O4 0°; O2-C3-C5-C6 38°; C8-C9-N10-N11 67°; C9-N10-N11-H32 92°; C12-N13-C14-O15 2° | 13.83 |
| 5 | C1-O2-C3-O4 0°; O2-C3-C5-C6 -71°; C8-C9-N10-N11 -177°; C9-N10-N11-H32 -150°; C12-N13-C14-O15 170°; hydrogen bond N10-H···O4 2.06 Å | 14.78 |

O=C(Nc1ccc2n[nH]cc2c1)[C@]1(Cl)[C@H]2NCC[C@@H]2CC[C@H]1Cl

| conformer | shape | ΔE (kJ/mol) |
| --- | --- | --- |
| 1 | O1-C2-N3-C4 2°; C2-N3-C4-C5 -174°; O1-C2-C13-Cl14 -180°; C2 on C13 equatorial; Cl14 on C13 axial; N16 on C15 equatorial; C18 on C19 equatorial; Cl23 on C22 equatorial | 0.00 |
| 2 | O1-C2-N3-C4 0°; C2-N3-C4-C5 178°; O1-C2-C13-Cl14 -178°; C2 on C13 equatorial; Cl14 on C13 axial; N16 on C15 equatorial; C18 on C19 equatorial; Cl23 on C22 equatorial | 1.66 |
| 3 | O1-C2-N3-C4 -1°; C2-N3-C4-C5 -175°; O1-C2-C13-Cl14 -176°; C2 on C13 equatorial; Cl14 on C13 axial; N16 on C15 equatorial; C18 on C19 equatorial; Cl23 on C22 equatorial | 1.85 |
| 4 | O1-C2-N3-C4 2°; C2-N3-C4-C5 179°; O1-C2-C13-Cl14 -103°; hydrogen bond N3-H···N16 2.05 Å | 26.45 |

O=C(Nc1ccc2n[nH]cc2c1)[C@]1(Cl)[C@@H](Cl)CC[C@@H]2CCN[C@@H]21

| conformer | shape | ΔE (kJ/mol) |
| --- | --- | --- |
| 1 | O1-C2-N3-C4 0°; C2-N3-C4-C5 175°; O1-C2-C13-Cl14 92°; hydrogen bond N3-H···N22 1.84 Å | 0.00 |
| 2 | O1-C2-N3-C4 2°; C2-N3-C4-C5 174°; O1-C2-C13-Cl14 93°; hydrogen bond N3-H···N22 1.84 Å | 0.00 |
| 3 | O1-C2-N3-C4 3°; C2-N3-C4-C5 176°; O1-C2-C13-Cl14 109°; C2 on C13 axial; Cl14 on C13 equatorial; Cl16 on C15 axial; C20 on C19 axial; N22 on C23 equatorial; hydrogen bond N3-H···N22 1.90 Å | 0.19 |
| 4 | O1-C2-N3-C4 1°; C2-N3-C4-C5 -3°; O1-C2-C13-Cl14 -119°; hydrogen bond N22-H···O1 2.18 Å | 21.03 |